## Effects of one substituent, computed (gas phase, 298.15 K, ±2 kJ/mol)

### Imine formation with methylamine with CN

| substituent | molecule | product | reaction enthalpy (kJ/mol) |
| --- | --- | --- | --- |
| nitro | COCC(=O)C[N+](=O)[O-] | CN=C(COC)C[N+](=O)[O-] + O | -15 |
| methylsulfonyl | COCC(=O)CS(C)(=O)=O | CN=C(COC)CS(C)(=O)=O + O | -11 |
| chloro | COCC(=O)CCl | CN=C(CCl)COC + O | -9 |
| phosphonooxy | COCC(=O)COP(=O)(O)O | CN=C(COC)COP(=O)(O)O + O | -9 |
| ethynyl | C#CCC(=O)COC | C#CCC(COC)=NC + O | -6 |
| methoxycarbonyl | COCC(=O)CC(=O)OC | CN=C(COC)CC(=O)OC + O | -6 |
| methoxy | COCC(=O)COC | CN=C(COC)COC + O | -5 |
| mercapto | COCC(=O)CS | CN=C(CS)COC + O | -5 |
| vinyl | C=CCC(=O)COC | C=CCC(COC)=NC + O | -3 |
| phenyl | COCC(=O)Cc1ccccc1 | CN=C(COC)Cc1ccccc1 + O | -3 |
| acetoxy | COCC(=O)COC(C)=O | CN=C(COC)COC(C)=O + O | 0 |
| methyl | CCC(=O)COC | CCC(COC)=NC + O | 2 |

### Oxidation of the sulfur atom with hydrogen peroxide with OO

| substituent | molecule | product | reaction enthalpy (kJ/mol) |
| --- | --- | --- | --- |
| 4-aminophenyl | NCC(=O)SCc1ccc(N)cc1 | NCC(=O)S(=O)Cc1ccc(N)cc1 + O | -185 |
| methylsulfinyl | CS(=O)CSC(=O)CN | CS(=O)CS(=O)C(=O)CN + O | -177 |
| cyclopropyl | NCC(=O)SCC1CC1 | NCC(=O)S(=O)CC1CC1 + O | -176 |
| dihydroxyboryl | NCC(=O)SCB(O)O | NCC(=O)S(=O)CB(O)O + O | -171 |
| H | CSC(=O)CN | CS(=O)C(=O)CN + O | -170 |
| methoxy | COCSC(=O)CN | COCS(=O)C(=O)CN + O | -158 |

### Proton affinity

| substituent | molecule | product | proton affinity (kJ/mol) |
| --- | --- | --- | --- |
| H | COC(=O)c1cccc(CN)c1 | C[OH+]C(=O)c1cccc(CN)c1 | 774 |
| methylsulfonyl | CS(=O)(=O)COC(=O)c1cccc(CN)c1 | CS(=O)(=O)C[OH+]C(=O)c1cccc(CN)c1 | 777 |
| mercapto | NCc1cccc(C(=O)OCS)c1 | NCc1cccc(C(=O)[OH+]CS)c1 | 779 |
| methylthio | CSCOC(=O)c1cccc(CN)c1 | CSC[OH+]C(=O)c1cccc(CN)c1 | 791 |
| vinyl | C=CCOC(=O)c1cccc(CN)c1 | C=CC[OH+]C(=O)c1cccc(CN)c1 | 791 |
| isopropyl | CC(C)COC(=O)c1cccc(CN)c1 | CC(C)C[OH+]C(=O)c1cccc(CN)c1 | 794 |
| tert-butyl | CC(C)(C)COC(=O)c1cccc(CN)c1 | CC(C)(C)C[OH+]C(=O)c1cccc(CN)c1 | 798 |
| cyclopropyl | NCc1cccc(C(=O)OCC2CC2)c1 | NCc1cccc(C(=O)[OH+]CC2CC2)c1 | 801 |
| phenyl | NCc1cccc(C(=O)OCc2ccccc2)c1 | NCc1cccc(C(=O)[OH+]Cc2ccccc2)c1 | 802 |
| hydroxymethyl | NCc1cccc(C(=O)OCCO)c1 | NCc1cccc(C(=O)[OH+]CCO)c1 | 803 |
| methoxycarbonyl | COC(=O)COC(=O)c1cccc(CN)c1 | COC(=O)C[OH+]C(=O)c1cccc(CN)c1 | 812 |
| acetyl | CC(=O)COC(=O)c1cccc(CN)c1 | CC(=O)C[OH+]C(=O)c1cccc(CN)c1 | 819 |